Geometry and vibrations of CP(C)[C@H]1CC[C@H](F)C[C@H]1NO, C8H17FNOP (calculated, isolated molecules, Å, at the energy minimum):

Frequencies (harmonic, cm-1): 67, 81, 115, 137, 148, 180, 200, 222, 237, 260, 267, 295, 305, 339, 358, 368, 384, 463, 514, 580, 648, 693, 729, 771, 819, 830, 853, 873, 895, 916, 933, 965, 967, 989, 1024, 1034, 1069, 1082, 1082, 1117, 1162, 1216, 1227, 1236, 1287, 1303, 1314, 1320, 1328, 1346, 1354, 1362, 1381, 1405, 1419, 1424, 1466, 1473, 1476, 1487, 1489, 1492, 1507, 1521, 2985, 3017, 3022, 3023, 3036, 3043, 3048, 3064, 3092, 3095, 3102, 3109, 3110, 3130, 3139, 3492, 3780
Zero-point energy: 6.825 eV
Entropy at 298.15 K (vibrations below 60 cm^-1 counted as 60): 477.5 J/(mol K)
Rotational constants (GHz): 1.279, 0.530, 0.431

29
CP(C)[C@H]1CC[C@H](F)C[C@H]1NO
H -0.005 0.102 2.824
H -1.005 0.936 -2.623
H 1.124 1.632 1.227
C -1.922 0.211 1.917
H -0.403 1.968 0.428
H 3.203 -0.135 0.041
C 0.156 1.202 0.969
C 0.343 -0.011 0.054
H 0.709 -1.540 -2.669
H 3.010 1.626 -0.096
H -2.580 0.952 1.461
N -1.848 0.255 -1.062
C 2.972 0.685 -0.641
H 2.401 -1.117 -2.933
H -0.735 1.705 2.883
P 1.334 0.463 -1.445
H -2.795 -0.108 -1.056
H -1.194 -1.752 1.563
F -2.545 -0.204 3.095
C -1.013 -0.655 -0.274
C 1.617 -1.195 -2.180
H -0.852 -1.580 -0.837
H 1.927 -1.924 -1.428
H -2.739 -1.423 0.787
O -1.481 0.118 -2.445
C -0.586 0.830 2.251
C -1.761 -0.995 1.017
H 3.737 0.722 -1.417
H 0.930 -0.770 0.589